Bond lengths and angles of CC(=O)Oc1cncc(C#N)c1 (computed, gas phase, atoms numbered as in the SMILES, hydrogens last)

bond,length (Å)
C1-C2,1.495
C2=O3,1.196
C2-O4,1.373
O4-C5,1.381
C5:C6,1.389
C6:N7,1.333
N7:C8,1.330
C8:C9,1.396
C9-C10,1.433
C10#N11,1.158
C9:C12,1.393
C12:C5,1.383
C1-H13,1.088
C1-H14,1.088
C1-H15,1.084
C6-H16,1.082
C8-H17,1.081
C12-H18,1.078

angle,value (degrees)
C1-C2-O3,127.0
C1-C2-O4,109.7
O3-C2-O4,123.3
C2-O4-C5,118.1
O4-C5-C6,117.0
O4-C5-C12,122.9
C6-C5-C12,119.9
C5-C6-N7,123.1
C6-N7-C8,117.6
N7-C8-C9,122.9
C8-C9-C10,120.0
C8-C9-C12,119.6
C10-C9-C12,120.5
C9-C10-N11,179.6